## Calculated heats of reaction (gas phase, 298.15 K, ±0.03 eV)

reaction: reaction enthalpy (eV)
- CCc1cccnc1 (3-ethylpyridine) + ClCl (chlorine) ⇌ CCc1cnccc1Cl + Cl (hydrogen chloride): -1.304
- CCc1cccnc1 (3-ethylpyridine) + ClCl (chlorine) ⇌ CC(Cl)c1cccnc1 + Cl (hydrogen chloride): -1.292
- CCc1ncccc1O + ClCl (chlorine) ⇌ CCc1nc(Cl)ccc1O + Cl (hydrogen chloride): -1.325
- CCc1ncccc1O + O[N+](=O)[O-] (nitric acid) ⇌ CCc1ncc([N+](=O)[O-])cc1O + O (water): -1.250
- CN(C)c1ccccn1 (2-dimethylaminopyridine) + ClCl (chlorine) ⇌ CN(C)c1cc(Cl)ccn1 + Cl (hydrogen chloride): -1.303
- CN(C)c1ccccn1 (2-dimethylaminopyridine) + ClCl (chlorine) ⇌ CN(C)c1ncccc1Cl + Cl (hydrogen chloride): -1.099
- CN(C)c1cccnc1 (3-dimethylaminopyridine) + ClCl (chlorine) ⇌ CN(C)c1cncc(Cl)c1 + Cl (hydrogen chloride): -1.269
- CN(C)c1cccnc1 (3-dimethylaminopyridine) + O[N+](=O)[O-] (nitric acid) ⇌ CN(C)c1cccnc1[N+](=O)[O-] + O (water): -1.095
- COCc1ccccn1 (2-methoxymethylpyridine) + O[N+](=O)[O-] (nitric acid) ⇌ COCc1ccc([N+](=O)[O-])cn1 + O (water): -1.256
- COCc1ccccn1 (2-methoxymethylpyridine) + O[N+](=O)[O-] (nitric acid) ⇌ COCc1ncccc1[N+](=O)[O-] + O (water): -1.100
- COc1cccnc1 (3-methoxypyridine) + ClCl (chlorine) ⇌ COc1cnccc1Cl + Cl (hydrogen chloride): -1.200
- COc1cccnc1 (3-methoxypyridine) + ClCl (chlorine) ⇌ ClCOc1cccnc1 + Cl (hydrogen chloride): -1.295
- COc1ncccc1C + ClCl (chlorine) ⇌ COc1ncccc1CCl + Cl (hydrogen chloride): -1.146
- COc1ncccc1C + ClCl (chlorine) ⇌ COc1ncc(Cl)cc1C + Cl (hydrogen chloride): -1.227
- COc1ncccc1N + ClCl (chlorine) ⇌ COc1ncc(Cl)cc1N + Cl (hydrogen chloride): -1.237
- COc1ncccc1N + O[N+](=O)[O-] (nitric acid) ⇌ COc1nc([N+](=O)[O-])ccc1N + O (water): -1.358
- CP(C)c1cccnc1 (3-dimethylphosphinopyridine) + O[N+](=O)[O-] (nitric acid) ⇌ CP(C)c1ccc([N+](=O)[O-])nc1 + O (water): -1.247
- CP(C)c1cccnc1 (3-dimethylphosphinopyridine) + O[N+](=O)[O-] (nitric acid) ⇌ CP(C)c1cnccc1[N+](=O)[O-] + O (water): -1.055
- CS(=O)c1ccccn1 (2-methylsulfinylpyridine) + O[N+](=O)[O-] (nitric acid) ⇌ CS(=O)c1cc([N+](=O)[O-])ccn1 + O (water): -1.148
- CS(=O)c1ccccn1 (2-methylsulfinylpyridine) + ClCl (chlorine) ⇌ O=S(CCl)c1ccccn1 + Cl (hydrogen chloride): -1.070
- CS(=O)c1cccnc1 (3-methylsulfinylpyridine) + ClCl (chlorine) ⇌ CS(=O)c1ccc(Cl)nc1 + Cl (hydrogen chloride): -1.307
- CS(=O)c1cccnc1 (3-methylsulfinylpyridine) + O[N+](=O)[O-] (nitric acid) ⇌ CS(=O)c1cccnc1[N+](=O)[O-] + O (water): -1.202
- CSc1ncccc1C + ClCl (chlorine) ⇌ Cc1cccnc1SCCl + Cl (hydrogen chloride): -1.128
- CSc1ncccc1C + O[N+](=O)[O-] (nitric acid) ⇌ CSc1nc([N+](=O)[O-])ccc1C + O (water): -1.298